Computed bond lengths and angles (gas phase, atoms numbered as in the SMILES, hydrogens last):

COc1cc(S)cc(CO)c1

bond: length (Å)
- C1-O2: 1.416
- O2-C3: 1.357
- C3:C4: 1.398
- C4:C5: 1.384
- C5-S6: 1.763
- C5:C7: 1.401
- C7:C8: 1.385
- C8-C9: 1.506
- C9-O10: 1.420
- C8:C11: 1.399
- C11:C3: 1.388

angle: value (degrees)
- C1-O2-C3: 116.9
- O2-C3-C4: 115.0
- O2-C3-C11: 124.4
- C4-C3-C11: 120.6
- C3-C4-C5: 119.8
- C4-C5-S6: 122.6
- C4-C5-C7: 120.1
- S6-C5-C7: 117.3
- C5-C7-C8: 119.8
- C7-C8-C9: 120.5
- C7-C8-C11: 120.5
- C9-C8-C11: 119.0
- C8-C9-O10: 112.7
- C8-C11-C3: 119.3

CS(=O)(=O)c1cc(Br)cc(S(C)(=O)=O)c1

bond: length (Å)
- C1-S2: 1.765
- S2=O3: 1.432
- S2=O4: 1.431
- S2-C5: 1.773
- C5:C6: 1.391
- C6:C7: 1.389
- C7-Br8: 1.881
- C7:C9: 1.389
- C9:C10: 1.391
- C10-S11: 1.773
- S11-C12: 1.765
- S11=O13: 1.432
- S11=O14: 1.431
- C10:C15: 1.389
- C15:C5: 1.389

angle: value (degrees)
- C1-S2-O3: 108.1
- C1-S2-O4: 108.0
- C1-S2-C5: 103.3
- O3-S2-O4: 121.1
- O3-S2-C5: 107.4
- O4-S2-C5: 107.5
- S2-C5-C6: 119.0
- S2-C5-C15: 119.2
- C6-C5-C15: 121.8
- C5-C6-C7: 118.6
- C6-C7-Br8: 119.4
- C6-C7-C9: 121.2
- Br8-C7-C9: 119.5
- C7-C9-C10: 118.6